## Tautomeric equilibria, calculated (gas phase, 298.15 K, machine-learned potential, ±0.4 kcal/mol)

| tautomer A | tautomer B | ΔH (A to B) (kcal/mol) | ΔG (A to B) (kcal/mol) | B at equilibrium (%) |
| --- | --- | --- | --- | --- |
| COc1oc(C#N)c(NO)c1C(O)=NNC(O)=CF | COc1oc(C#N)c(NO)c1C(=O)NNC(=O)CF | -35.1 | -36.4 | >99 |
| COc1oc(C#N)c(NO)c1C(=O)NN=C(O)CF | COc1oc(C#N)c(NO)c1C(=O)NNC(=O)CF | -7.9 | -8.8 | >99 |
| COc1oc(C#N)c(NO)c1C(O)=NN=C(O)CF | COc1oc(C#N)c(NO)c1C(=O)NNC(=O)CF | -13.0 | -13.7 | >99 |
| COc1oc(C#N)c(NO)c1C(O)=NNC(=O)CF | COc1oc(C#N)c(NO)c1C(=O)NNC(=O)CF | -7.2 | -8.4 | >99 |
| CCCN=C(O)C=CO | CCCNC(=O)CC=O | -11.8 | -13.2 | >99 |
| CCCNC(O)=CC=O | CCCNC(=O)CC=O | -3.3 | -4.5 | >99 |
| CCCN=C(O)CC=O | CCCNC(=O)CC=O | -14.6 | -15.0 | >99 |
| CCCNC(=O)C=CO | CCCNC(=O)CC=O | 2.4 | 1.5 | 7 |
| O=C1NC(O)=CC1CF | O=C1CC(CF)C(=O)N1 | -24.1 | -23.7 | >99 |
| OC1=NC(O)=C(CF)C1 | O=C1CC(CF)C(=O)N1 | -31.2 | -30.9 | >99 |
| OC1=CC(CF)C(O)=N1 | O=C1CC(CF)C(=O)N1 | -34.0 | -34.0 | >99 |
| O=C1N=C(O)CC1CF | O=C1CC(CF)C(=O)N1 | -16.0 | -15.9 | >99 |